**Proton affinities, computed (gas phase, 298.15 K, machine-learned potential, ±0.5 kcal/mol)**

C#CCCOCOCS(C)(=O)=O

ion formed	atom	proton affinity (kcal/mol)
C#CCCOCOCS(C)(=O)=[OH+]	O	206.8
C#CCC[OH+]COCS(C)(=O)=O	O	205.6
C#CCCOC[OH+]CS(C)(=O)=O	O	195.0

C#CCCOCOCc1ccncc1

ion formed	atom	proton affinity (kcal/mol)
C#CCCOCOCc1cc[nH+]cc1	N	229.0
C#CCCOC[OH+]Cc1ccncc1	O	202.9
C#CCC[OH+]COCc1ccncc1	O	198.5

C#CCOCOCC1CCC1

ion formed	atom	proton affinity (kcal/mol)
C#CCOC[OH+]CC1CCC1	O	202.7
C#CC[OH+]COCC1CCC1	O	194.8

C#CCOCOCCOC

ion formed	atom	proton affinity (kcal/mol)
C#CC[OH+]COCCOC	O	214.6
C#CCOCOCC[OH+]C	O	210.1
C#CCOC[OH+]CCOC	O	202.4

C=C(C)COCOCCCl

ion formed	atom	proton affinity (kcal/mol)
C=C(C)C[OH+]COCCCl	O	203.3
C=C(C)COC[OH+]CCCl	O	192.4

C=CCCOCOCNC(C)=O

ion formed	atom	proton affinity (kcal/mol)
C=CCCOCOCNC(C)=[OH+]	O	216.6

C=CCCOCOC[SiH3]

ion formed	atom	proton affinity (kcal/mol)
C=CCCOC[OH+]C[SiH3]	O	203.5
C=CCC[OH+]COC[SiH3]	O	201.3

C=CCCOCOCc1ccccc1

ion formed	atom	proton affinity (kcal/mol)
C=CCCOC[OH+]Cc1ccccc1	O	209.1
C=CCC[OH+]COCc1ccccc1	O	206.3

C=CCOCOCC(F)F

ion formed	atom	proton affinity (kcal/mol)
C=CC[OH+]COCC(F)F	O	197.8
C=CCOC[OH+]CC(F)F	O	194.2

C=CCOCOCS

ion formed	atom	proton affinity (kcal/mol)
C=CC[OH+]COCS	O	200.6
C=CCOCOC[SH2+]	S	193.7
C=CCOC[OH+]CS	O	192.3

C=CCOCOCc1ccco1

ion formed	atom	proton affinity (kcal/mol)
C=CC[OH+]COCc1ccco1	O	208.0
C=CCOC[OH+]Cc1ccco1	O	198.2

CC#CCOCOC

ion formed	atom	proton affinity (kcal/mol)
CC#CCOC[OH+]C	O	201.7
CC#CC[OH+]COC	O	196.7